Relaxed molecules: calculated positions (Å); atoms in the order of the SMILES, hydrogens last

# [N-]=[N+]=Cc1ccc(F)cc1

N1: at (-0.255, 2.745, -2.705)
N2: at (0.384, 2.000, -2.130)
C3: at (1.066, 1.131, -1.442)
C4: at (0.406, 0.317, -0.436)
C5: at (1.163, -0.609, 0.290)
C6: at (0.577, -1.409, 1.261)
C7: at (-0.777, -1.273, 1.503)
F8: at (-1.352, -2.044, 2.442)
C9: at (-1.558, -0.369, 0.809)
C10: at (-0.962, 0.426, -0.161)
H11: at (2.116, 1.072, -1.668)
H12: at (2.222, -0.705, 0.091)
H13: at (1.155, -2.126, 1.824)
H14: at (-2.613, -0.292, 1.027)
H15: at (-1.571, 1.135, -0.706)

# CS[C@H]1N[C@H]1CC(=O)O

C1: at (-1.023, 1.695, 1.581)
S2: at (-1.040, 1.766, -0.223)
C3: at (-1.437, 0.059, -0.526)
N4: at (-1.280, -0.373, -1.914)
C5: at (-0.419, -0.961, -0.877)
C6: at (1.034, -0.621, -1.000)
C7: at (1.750, -0.675, 0.319)
O8: at (1.243, -0.884, 1.391)
O9: at (3.070, -0.452, 0.173)
H10: at (-0.755, 2.690, 1.929)
H11: at (-2.010, 1.443, 1.964)
H12: at (-0.289, 0.974, 1.930)
H13: at (-2.306, -0.290, 0.016)
H14: at (-2.031, -1.001, -2.170)
H15: at (-0.642, -1.970, -0.553)
H16: at (1.145, 0.386, -1.402)
H17: at (1.537, -1.294, -1.696)
H18: at (3.451, -0.492, 1.059)